Calculated conformers (isolated molecules, atoms numbered as in the SMILES, hydrogens last, ±0.1 kcal/mol):

COC(=O)OC[C@H]1CCOC1:

conformer: shape, ΔE (kcal/mol)
1: C1-O2-C3-O4 0°; O2-C3-O5-C6 179°; C3-O5-C6-C7 -82°; O5-C6-C7-C8 -178°, 0.00
2: C1-O2-C3-O4 0°; O2-C3-O5-C6 -180°; C3-O5-C6-C7 177°; O5-C6-C7-C8 179°, 0.22
3: C1-O2-C3-O4 0°; O2-C3-O5-C6 -178°; C3-O5-C6-C7 81°; O5-C6-C7-C8 59°, 0.70
4: C1-O2-C3-O4 0°; O2-C3-O5-C6 180°; C3-O5-C6-C7 -180°; O5-C6-C7-C8 64°, 1.10
5: C1-O2-C3-O4 0°; O2-C3-O5-C6 179°; C3-O5-C6-C7 -179°; O5-C6-C7-C8 -179°, 1.13

COC(=O)OCC[C@H]1CCCCN1:

1: C1-O2-C3-O4 0°; O2-C3-O5-C6 177°; C3-O5-C6-C7 -80°; O5-C6-C7-C8 -53°; C6-C7-C8-C9 -179°; C7 on C8 equatorial, 0.00
2: C1-O2-C3-O4 0°; O2-C3-O5-C6 -179°; C3-O5-C6-C7 179°; O5-C6-C7-C8 -66°; C6-C7-C8-C9 174°; C7 on C8 equatorial, 0.37
3: C1-O2-C3-O4 0°; O2-C3-O5-C6 -179°; C3-O5-C6-C7 81°; O5-C6-C7-C8 180°; C6-C7-C8-C9 -65°; C7 on C8 equatorial, 0.60
4: C1-O2-C3-O4 0°; O2-C3-O5-C6 -179°; C3-O5-C6-C7 179°; O5-C6-C7-C8 174°; C6-C7-C8-C9 63°; C7 on C8 equatorial, 0.92
5: C1-O2-C3-O4 0°; O2-C3-O5-C6 179°; C3-O5-C6-C7 -180°; O5-C6-C7-C8 82°; C6-C7-C8-C9 -59°; C7 on C8 equatorial, 1.27